Calculated forces (±9 meV/Å), one bond to hydrogen stretched or pressed. Atoms in the order of the SMILES, hydrogens last

| molecule | bond | relaxed length (Å) | length (Å) | force on H, away from its neighbour (meV/Å) | energy above the relaxed shape (meV) |
| --- | --- | --- | --- | --- | --- |
| CS(=O)(=O)Cc1cccc(CCl)c1 | C1–H14 | 1.088 | 1.414 | -4639 | 1025 |